# Computed isomers of C21H26N2 (isolated molecules, 298.15 K, machine-learned potential, ±0.3 kcal/mol)

isomer: enthalpy above the lowest of these (kcal/mol)
C#C[C@@H](Cc1cccc2c1CCCC2)[C@H](C#N)C1(N)CCCC1: 0.0
C#C[C@@H](Cc1cccc2c1CCCC2)[C@@H](C#N)C1(N)CCCC1: 0.4